## Isomers, calculated (isolated molecules, 298.15 K)

### C6H6BrNO (±0.4 kcal/mol)

isomer: enthalpy above the lowest of these (kcal/mol)
- OCc1ccc(Br)cn1: 0.0
- OCc1ccnc(Br)c1: 1.6
- COc1ccnc(Br)c1: 5.7
- COc1ccc(Br)nc1: 9.0

### C12H10BrN3O4S2 (±0.3 kcal/mol)

- O=Cc1occ(N[C@H]2C[C@@H](Nc3nscc3C(=O)O)S2)c1Br: 0.0
- O=Cc1occ(N[C@H]2C[C@H](Nc3nscc3C(=O)O)S2)c1Br: 1.2

### C13H18N8O3 (±0.3 kcal/mol)

- CO[C@H]1C[C@@](O)(NC(=O)c2nnc[nH]2)C[C@H]1NCc1ccnnn1: 0.0
- CO[C@H]1C[C@@](O)(NC(=O)c2nnc[nH]2)C[C@@H]1NCc1ccnnn1: 3.3
- CO[C@H]1C[C@](O)(NC(=O)c2nnc[nH]2)C[C@@H]1NCc1ccnnn1: 4.6
- CO[C@H]1C[C@](O)(NC(=O)c2nnc[nH]2)C[C@H]1NCc1ccnnn1: 4.6

### C4H8O3 (±0.17 kcal/mol)

- CO/C=C/COO: 0.0
- CO/C=C\COO: 2.4

### C19H22O2S (±0.9 kcal/mol)

- CS[C@H]1CCCC[C@H]1C(=O)OCc1cccc2ccccc12: 0.0
- C[C@H]1CC[C@@H](CSc2ccccc2OCc2ccccc2)O1: 31.3

### C13H26FNO6S2Si (±0.3 kcal/mol)

- C[C@H](OCS(N)(=O)=O)[Si@](C)(CC(C)(C)C)[C@H]1CS[C@@](F)(C(=O)O)O1: 0.0
- C[C@H](OCS(N)(=O)=O)[Si@](C)(CC(C)(C)C)[C@@H]1CS[C@@](F)(C(=O)O)O1: 1.9
- C[C@H](OCS(N)(=O)=O)[Si@](C)(CC(C)(C)C)[C@@H]1CS[C@](F)(C(=O)O)O1: 2.3
- C[C@H](OCS(N)(=O)=O)[Si@](C)(CC(C)(C)C)[C@H]1CS[C@](F)(C(=O)O)O1: 3.0

### C7H13NO2S (±0.5 kcal/mol)

- CS[C@H]1CO[C@@H](NC(C)=O)C1: 0.0
- CC(=O)OC1CCN(S)CC1: 2.8
- CO[C@H]1NC[C@@H]2CCO[C@@H]2S1: 26.9
- C[S@](=O)CN(C=O)CC1CC1: 37.7
- CS(=O)(=O)/C=N/CC1CCC1: 46.4

### C10H10ClNO (±0.2 kcal/mol)

- C[C@H]1C(=O)N[C@@H]1c1ccc(Cl)cc1: 0.0
- C[C@H]1C(=O)N[C@H]1c1ccc(Cl)cc1: 0.3